# Computed conformers (gas phase, atoms numbered as in the SMILES, hydrogens last, from a machine-learned potential, ±0.1 kcal/mol)

## C=CCCOC(=O)OCOC

conformer	shape	ΔE (kcal/mol)
1	C1-C2-C3-C4 114°; C2-C3-C4-O5 173°; C3-C4-O5-C6 82°; C4-O5-C6-O7 2°; O5-C6-O8-C9 -172°	0.00
2	C1-C2-C3-C4 117°; C2-C3-C4-O5 -64°; C3-C4-O5-C6 97°; C4-O5-C6-O7 5°; O5-C6-O8-C9 180°	0.57
3	C1-C2-C3-C4 114°; C2-C3-C4-O5 179°; C3-C4-O5-C6 -82°; C4-O5-C6-O7 -1°; O5-C6-O8-C9 179°	0.65
4	C1-C2-C3-C4 115°; C2-C3-C4-O5 174°; C3-C4-O5-C6 83°; C4-O5-C6-O7 1°; O5-C6-O8-C9 -180°	0.78
5	C1-C2-C3-C4 119°; C2-C3-C4-O5 64°; C3-C4-O5-C6 -179°; C4-O5-C6-O7 1°; O5-C6-O8-C9 -180°	0.80

## C=CCCOC(=O)OCOC(C)=O

conformer	shape	ΔE (kcal/mol)
1	C1-C2-C3-C4 116°; C2-C3-C4-O5 -63°; C3-C4-O5-C6 97°; C4-O5-C6-O7 6°; O5-C6-O8-C9 -177°	0.00
2	C1-C2-C3-C4 113°; C2-C3-C4-O5 179°; C3-C4-O5-C6 -82°; C4-O5-C6-O7 -1°; O5-C6-O8-C9 -177°	0.01
3	C1-C2-C3-C4 -115°; C2-C3-C4-O5 -179°; C3-C4-O5-C6 82°; C4-O5-C6-O7 1°; O5-C6-O8-C9 -177°	0.05
4	C1-C2-C3-C4 120°; C2-C3-C4-O5 60°; C3-C4-O5-C6 82°; C4-O5-C6-O7 2°; O5-C6-O8-C9 178°	0.20
5	C1-C2-C3-C4 122°; C2-C3-C4-O5 61°; C3-C4-O5-C6 82°; C4-O5-C6-O7 1°; O5-C6-O8-C9 -177°	0.29

## C=CCCOC(=O)OCOC(F)(F)F

conformer	shape	ΔE (kcal/mol)
1	C1-C2-C3-C4 117°; C2-C3-C4-O5 -66°; C3-C4-O5-C6 98°; C4-O5-C6-O7 5°; O5-C6-O8-C9 -177°	0.00
2	C1-C2-C3-C4 119°; C2-C3-C4-O5 62°; C3-C4-O5-C6 -179°; C4-O5-C6-O7 -1°; O5-C6-O8-C9 176°	0.28
3	C1-C2-C3-C4 -120°; C2-C3-C4-O5 66°; C3-C4-O5-C6 -178°; C4-O5-C6-O7 0°; O5-C6-O8-C9 175°	0.51
4	C1-C2-C3-C4 -2°; C2-C3-C4-O5 64°; C3-C4-O5-C6 79°; C4-O5-C6-O7 1°; O5-C6-O8-C9 -175°	0.84
5	C1-C2-C3-C4 3°; C2-C3-C4-O5 175°; C3-C4-O5-C6 82°; C4-O5-C6-O7 1°; O5-C6-O8-C9 -175°	0.88

## C=CCCOC(=O)OCP(C)C

conformer	shape	ΔE (kcal/mol)
1	C1-C2-C3-C4 -126°; C2-C3-C4-O5 58°; C3-C4-O5-C6 79°; C4-O5-C6-O7 3°; O5-C6-O8-C9 178°	0.00
2	C1-C2-C3-C4 117°; C2-C3-C4-O5 -63°; C3-C4-O5-C6 97°; C4-O5-C6-O7 6°; O5-C6-O8-C9 -180°	0.67
3	C1-C2-C3-C4 115°; C2-C3-C4-O5 179°; C3-C4-O5-C6 -81°; C4-O5-C6-O7 -2°; O5-C6-O8-C9 180°	0.75
4	C1-C2-C3-C4 114°; C2-C3-C4-O5 173°; C3-C4-O5-C6 80°; C4-O5-C6-O7 1°; O5-C6-O8-C9 180°	0.86
5	C1-C2-C3-C4 118°; C2-C3-C4-O5 64°; C3-C4-O5-C6 -179°; C4-O5-C6-O7 0°; O5-C6-O8-C9 180°	0.92

## C=CCCOC(=O)OCS(C)(=O)=O

conformer	shape	ΔE (kcal/mol)
1	C1-C2-C3-C4 116°; C2-C3-C4-O5 -63°; C3-C4-O5-C6 97°; C4-O5-C6-O7 5°; O5-C6-O8-C9 -171°	0.00
2	C1-C2-C3-C4 110°; C2-C3-C4-O5 171°; C3-C4-O5-C6 80°; C4-O5-C6-O7 0°; O5-C6-O8-C9 -172°	0.26
3	C1-C2-C3-C4 120°; C2-C3-C4-O5 63°; C3-C4-O5-C6 176°; C4-O5-C6-O7 -2°; O5-C6-O8-C9 -172°	0.38
4	C1-C2-C3-C4 -3°; C2-C3-C4-O5 67°; C3-C4-O5-C6 80°; C4-O5-C6-O7 6°; O5-C6-O8-C9 170°	0.49
5	C1-C2-C3-C4 -2°; C2-C3-C4-O5 65°; C3-C4-O5-C6 80°; C4-O5-C6-O7 2°; O5-C6-O8-C9 178°	1.06

## C=CCCOC(=O)OCc1ccc(N)cc1

conformer	shape	ΔE (kcal/mol)
1	C1-C2-C3-C4 110°; C2-C3-C4-O5 -61°; C3-C4-O5-C6 93°; C4-O5-C6-O7 11°; O5-C6-O8-C9 172°	0.00
2	C1-C2-C3-C4 122°; C2-C3-C4-O5 60°; C3-C4-O5-C6 84°; C4-O5-C6-O7 3°; O5-C6-O8-C9 -175°	1.34
3	C1-C2-C3-C4 115°; C2-C3-C4-O5 177°; C3-C4-O5-C6 179°; C4-O5-C6-O7 1°; O5-C6-O8-C9 175°	1.40
4	C1-C2-C3-C4 -114°; C2-C3-C4-O5 -180°; C3-C4-O5-C6 81°; C4-O5-C6-O7 2°; O5-C6-O8-C9 179°	2.03
5	C1-C2-C3-C4 115°; C2-C3-C4-O5 174°; C3-C4-O5-C6 82°; C4-O5-C6-O7 2°; O5-C6-O8-C9 -178°	2.22